Computed reaction energies (gas phase, 298.15 K, ±3 kJ/mol)

reaction: ΔH (kJ/mol)
Fc1ccc(-c2ccccc2)cn1 + O[N+](=O)[O-] → O=[N+]([O-])c1nc(F)ccc1-c1ccccc1 + O: -101.6
Fc1ccc(-c2ccccc2)cn1 + ClCl → Fc1ccc(-c2ccc(Cl)cc2)cn1 + Cl: -121.8
O=C(CCC(F)(F)F)OO + [H][H] → O=C(O)CCC(F)(F)F + O: -331.7
O=C(CCC(F)(F)F)OO + ClCl → O=C(OO)C(Cl)CC(F)(F)F + Cl: -94.3
CC#CC=CN(C)C + ClCl → CN(C)C=CC#CCCl + Cl: -106.3
CC#CC=CN(C)C + ClCl → CC#CC=CN(C)CCl + Cl: -137.6
CC(=O)NC1CCNC1 + O → CC(=O)O + NC1CCNC1: 27.3
CC(=O)NC1CCNC1 + ClCl → CC(=O)NC1CNCC1Cl + Cl: -127.7
COCOc1nnno1 + ClCl → ClCOCOc1nnno1 + Cl: -126.0
COCOc1nnno1 + ClCl → COC(Cl)Oc1nnno1 + Cl: -119.6
O=C(O)CSCC(F)(F)F + C → CCSCC(=O)O + FC(F)F: 28.0
O=C(O)CSCC(F)(F)F + ClCl → O=C(O)CSC(Cl)C(F)(F)F + Cl: -92.9